## Electron affinities of radicals, computed (gas phase, 298.15 K, machine-learned potential, ±3 kJ/mol)

radical	anion	electron affinity (kJ/mol)
CNC1(NN)CC(S(=O)(=O)C[N+](=O)[O-])CC1(O)N[NH]	CNC1(NN)CC(S(=O)(=O)C[N+](=O)[O-])CC1(O)N[NH-]	133
CNC1([N]N)CC(S(=O)(=O)C[N+](=O)[O-])CC1(O)NN	CNC1([N-]N)CC(S(=O)(=O)C[N+](=O)[O-])CC1(O)NN	139
CNC1(NN)CC(S(=O)(=O)C[N+](=O)[O-])CC1(O)[N]N	CNC1(NN)CC(S(=O)(=O)C[N+](=O)[O-])CC1(O)[N-]N	151
CNC1(NN)C[C](S(=O)(=O)C[N+](=O)[O-])CC1(O)NN	CNC1(NN)C[C-](S(=O)(=O)C[N+](=O)[O-])CC1(O)NN	222
C[N]C1(NN)CC(S(=O)(=O)C[N+](=O)[O-])CC1(O)NN	C[N-]C1(NN)CC(S(=O)(=O)C[N+](=O)[O-])CC1(O)NN	255
[C]#Cc1ccc(Br)o1	[C-]#Cc1ccc(Br)o1	313